Proton affinities of CC(Br)C(N)=O (computed, isolated molecules, 298.15 K, from a machine-learned potential, ±0.4 kcal/mol)

| ion formed | atom | proton affinity (kcal/mol) |
| --- | --- | --- |
| CC(Br)C(N)=[OH+] | O | 204.1 |